**Calculated isomers (gas phase, 298.15 K)**

**C17H22N4 (±1.3 kJ/mol)**

isomer,relative enthalpy (kJ/mol)
c1cc(CN[C@@]23CCCC[C@H]2CCC3)c2cnnnc2c1,0.9
c1cc(CN[C@@]23CCCC[C@@H]2CCC3)c2cnnnc2c1,0.0

**C9H11NO3 (±1 kJ/mol)**

isomer,relative enthalpy (kJ/mol)
COC(=O)[C@@H]1C[C@H](C#N)CCC1=O,3.7
COC(=O)[C@@H]1C[C@@H](C#N)CCC1=O,0.0

**C11H13NO2 (±3 kJ/mol)**

isomer,relative enthalpy (kJ/mol)
COCCC(=O)/N=C/c1ccccc1,99.0
O=C(C[C@@H]1CO1)NCc1ccccc1,94.6
CCCC(=O)/N=C/Oc1ccccc1,60.5
Cc1ccc(CC(=O)/N=C/CO)cc1,59.0
CO/C=N/C(=O)Cc1ccc(C)cc1,49.4
O=CCNC(=O)CCc1ccccc1,0.0